Computed bond dissociation enthalpies (gas phase, 298.15 K, ±0.5 kcal/mol)

**CC(=O)NCC(C)(C)F**

bond: radicals formed | bond dissociation enthalpy (kcal/mol)
C-C: [CH2]NC(C)=O + C[C](C)F | 85.4
C-C: [CH3] + CC(C)(F)CN[C]=O | 88.8
C-C: C[C](F)CNC(C)=O + [CH3] | 92.4
C-H: CC(=O)N[CH]C(C)(C)F + [H] | 94.6
C-N: C[C]=O + CC(C)(F)C[NH] | 97.2
C-H: [CH2]C(=O)NCC(C)(C)F + [H] | 98.5
C-N: CC([NH])=O + [CH2]C(C)(C)F | 98.5
C-H: [CH2]C(C)(F)CNC(C)=O + [H] | 103.2
N-H: CC(=O)[N]CC(C)(C)F + [H] | 108.7
C-F: C[C](C)CNC(C)=O + [F] | 118.0

**CC(=O)NCC(C)(C)N**

C-C: [CH2]NC(C)=O + C[C](C)N | 78.1
C-C: C[C](N)CNC(C)=O + [CH3] | 83.4
C-C: [CH3] + CC(C)(N)CN[C]=O | 88.2
C-N: C[C](C)CNC(C)=O + [NH2] | 88.2
C-H: CC(=O)N[CH]C(C)(C)N + [H] | 92.9
C-N: C[C]=O + CC(C)(N)C[NH] | 97.0
C-N: CC([NH])=O + [CH2]C(C)(C)N | 97.9
C-H: [CH2]C(=O)NCC(C)(C)N + [H] | 98.4
N-H: CC(=O)NCC(C)(C)[NH] + [H] | 100.7
C-H: [CH2]C(C)(N)CNC(C)=O + [H] | 102.9
N-H: CC(=O)[N]CC(C)(C)N + [H] | 107.8

**CC(=O)NCC(C)(C)O**

C-C: [CH2]NC(C)=O + C[C](C)O | 82.0
C-C: C[C](O)CNC(C)=O + [CH3] | 84.7
C-C: [CH3] + CC(C)(O)CN[C]=O | 88.9
C-H: CC(=O)N[CH]C(C)(C)O + [H] | 94.1
C-N: C[C]=O + CC(C)(O)C[NH] | 96.4
C-H: [CH2]C(=O)NCC(C)(C)O + [H] | 98.7
C-O: C[C](C)CNC(C)=O + [OH] | 98.7
C-N: CC([NH])=O + [CH2]C(C)(C)O | 98.9
C-H: [CH2]C(C)(O)CNC(C)=O + [H] | 103.2
O-H: CC(=O)NCC(C)(C)[O] + [H] | 107.2
N-H: CC(=O)[N]CC(C)(C)O + [H] | 107.5

**CC(=O)NCC(C)(C)S**

C-S: C[C](C)CNC(C)=O + [SH] | 75.1
C-C: [CH2]NC(C)=O + C[C](C)S | 78.9
C-C: C[C](S)CNC(C)=O + [CH3] | 84.4
S-H: CC(=O)NCC(C)(C)[S] + [H] | 88.0
C-C: [CH3] + CC(C)(S)CN[C]=O | 88.6
C-H: CC(=O)N[CH]C(C)(C)S + [H] | 94.7
C-N: CC([NH])=O + [CH2]C(C)(C)S | 96.6
C-N: C[C]=O + CC(C)(S)C[NH] | 96.9
C-H: [CH2]C(=O)NCC(C)(C)S + [H] | 98.4
C-H: [CH2]C(C)(S)CNC(C)=O + [H] | 101.0
N-H: CC(=O)[N]CC(C)(C)S + [H] | 108.0

**CC(=O)OC(C)(C)CF**

C-O: CC([O])=O + C[C](C)CF | 87.4
C-C: C[C](CF)OC(C)=O + [CH3] | 89.0
C-C: C[C](C)OC(C)=O + [CH2]F | 89.8
C-C: [CH3] + CC(C)(CF)O[C]=O | 92.3
C-O: C[C]=O + CC(C)([O])CF | 98.4
C-H: [CH2]C(=O)OC(C)(C)CF + [H] | 98.6
C-H: CC(=O)OC(C)(C)[CH]F + [H] | 99.5
C-H: [CH2]C(C)(CF)OC(C)=O + [H] | 102.7
C-F: [CH2]C(C)(C)OC(C)=O + [F] | 112.5

**CC(=O)OC(C)(C)CN**

C-C: C[C](C)OC(C)=O + [CH2]N | 81.7
C-N: [CH2]C(C)(C)OC(C)=O + [NH2] | 86.8
C-O: CC([O])=O + C[C](C)CN | 89.3
C-C: C[C](CN)OC(C)=O + [CH3] | 89.5
C-H: CC(=O)OC(C)(C)[CH]N + [H] | 90.3
C-C: [CH3] + CC(C)(CN)O[C]=O | 91.6
C-O: C[C]=O + CC(C)([O])CN | 98.2
C-H: [CH2]C(=O)OC(C)(C)CN + [H] | 98.5
N-H: CC(=O)OC(C)(C)C[NH] + [H] | 99.8
C-H: [CH2]C(C)(CN)OC(C)=O + [H] | 102.6

**CC(=O)OC(C)(C)CS**

C-S: [CH2]C(C)(C)OC(C)=O + [SH] | 75.6
C-C: C[C](C)OC(C)=O + [CH2]S | 82.6
C-O: CC([O])=O + C[C](C)CS | 86.8
S-H: CC(=O)OC(C)(C)C[S] + [H] | 87.0
C-C: C[C](CS)OC(C)=O + [CH3] | 87.9
C-C: [CH3] + CC(C)(CS)O[C]=O | 92.2
C-H: CC(=O)OC(C)(C)[CH]S + [H] | 94.5
C-H: [CH2]C(=O)OC(C)(C)CS + [H] | 98.5
C-O: C[C]=O + CC(C)([O])CS | 98.7
C-H: [CH2]C(C)(CS)OC(C)=O + [H] | 103.2

**CC(=O)OCC(C)(C)F**

C-C: [CH2]OC(C)=O + C[C](C)F | 88.9
C-O: CC([O])=O + [CH2]C(C)(C)F | 89.3
C-C: C[C](F)COC(C)=O + [CH3] | 90.7
C-C: [CH3] + CC(C)(F)CO[C]=O | 94.7
C-H: CC(=O)O[CH]C(C)(C)F + [H] | 98.3
C-H: [CH2]C(=O)OCC(C)(C)F + [H] | 98.5
C-O: C[C]=O + CC(C)(F)C[O] | 98.9
C-H: [CH2]C(C)(F)COC(C)=O + [H] | 103.5
C-F: C[C](C)COC(C)=O + [F] | 115.5